Tautomeric equilibria, calculated (isolated molecules, 298.15 K, ±2 kJ/mol):

{"tautomer_a": "CCC1COC(=C(N)O)C1", "tautomer_b": "CCC1COC(C(N)=O)C1", "delta_h_a_to_b_kj_per_mol": -105.7, "delta_g_a_to_b_kj_per_mol": -105.3, "b_at_equilibrium": ">99"}
{"tautomer_a": "CCC1COC(C(=N)O)C1", "tautomer_b": "CCC1COC(C(N)=O)C1", "delta_h_a_to_b_kj_per_mol": -52.5, "delta_g_a_to_b_kj_per_mol": -54.0, "b_at_equilibrium": ">99"}
{"tautomer_a": "CCC1COC(N=C(C)O)C1", "tautomer_b": "CCC1COC(NC(C)=O)C1", "delta_h_a_to_b_kj_per_mol": -37.3, "delta_g_a_to_b_kj_per_mol": -42.0, "b_at_equilibrium": ">99"}
{"tautomer_a": "C=C(O)NC1CC(CC)CO1", "tautomer_b": "CCC1COC(NC(C)=O)C1", "delta_h_a_to_b_kj_per_mol": -98.6, "delta_g_a_to_b_kj_per_mol": -105.0, "b_at_equilibrium": ">99"}
{"tautomer_a": "C=C(O)OC1CC(CC)CO1", "tautomer_b": "CCC1COC(OC(C)=O)C1", "delta_h_a_to_b_kj_per_mol": -101.8, "delta_g_a_to_b_kj_per_mol": -106.4, "b_at_equilibrium": ">99"}
{"tautomer_a": "CN(C)C1COC(=C(N)O)C1", "tautomer_b": "CN(C)C1COC(C(N)=O)C1", "delta_h_a_to_b_kj_per_mol": -104.8, "delta_g_a_to_b_kj_per_mol": -104.4, "b_at_equilibrium": ">99"}
{"tautomer_a": "CN(C)C1COC(C(=N)O)C1", "tautomer_b": "CN(C)C1COC(C(N)=O)C1", "delta_h_a_to_b_kj_per_mol": -52.9, "delta_g_a_to_b_kj_per_mol": -54.4, "b_at_equilibrium": ">99"}
{"tautomer_a": "CN(C)C1COC(=CO)C1", "tautomer_b": "CN(C)C1COC(C=O)C1", "delta_h_a_to_b_kj_per_mol": -16.2, "delta_g_a_to_b_kj_per_mol": -17.6, "b_at_equilibrium": ">99"}
{"tautomer_a": "COC(=O)C1CC(=C(O)O)CO1", "tautomer_b": "COC(=O)C1CC(C(=O)O)CO1", "delta_h_a_to_b_kj_per_mol": -108.4, "delta_g_a_to_b_kj_per_mol": -104.3, "b_at_equilibrium": ">99"}
{"tautomer_a": "COC(O)=C1CC(C(=O)O)CO1", "tautomer_b": "COC(=O)C1CC(C(=O)O)CO1", "delta_h_a_to_b_kj_per_mol": -109.3, "delta_g_a_to_b_kj_per_mol": -104.1, "b_at_equilibrium": ">99"}
{"tautomer_a": "COC(O)=C1CC(=C(O)O)CO1", "tautomer_b": "COC(=O)C1CC(C(=O)O)CO1", "delta_h_a_to_b_kj_per_mol": -214.7, "delta_g_a_to_b_kj_per_mol": -206.6, "b_at_equilibrium": ">99"}
{"tautomer_a": "C=C(O)C1COC(=C(O)OC)C1", "tautomer_b": "COC(=O)C1CC(C(C)=O)CO1", "delta_h_a_to_b_kj_per_mol": -154.2, "delta_g_a_to_b_kj_per_mol": -150.7, "b_at_equilibrium": ">99"}
{"tautomer_a": "COC(O)=C1CC(C(C)=O)CO1", "tautomer_b": "COC(=O)C1CC(C(C)=O)CO1", "delta_h_a_to_b_kj_per_mol": -109.0, "delta_g_a_to_b_kj_per_mol": -102.2, "b_at_equilibrium": ">99"}
{"tautomer_a": "C=C(O)C1COC(C(=O)OC)C1", "tautomer_b": "COC(=O)C1CC(C(C)=O)CO1", "delta_h_a_to_b_kj_per_mol": -49.9, "delta_g_a_to_b_kj_per_mol": -48.2, "b_at_equilibrium": ">99"}
{"tautomer_a": "COC(O)=C1CC(=C(C)O)CO1", "tautomer_b": "COC(=O)C1CC(C(C)=O)CO1", "delta_h_a_to_b_kj_per_mol": -151.1, "delta_g_a_to_b_kj_per_mol": -145.8, "b_at_equilibrium": ">99"}
{"tautomer_a": "COC(O)=C1CC(CN)CO1", "tautomer_b": "COC(=O)C1CC(CN)CO1", "delta_h_a_to_b_kj_per_mol": -104.0, "delta_g_a_to_b_kj_per_mol": -99.7, "b_at_equilibrium": ">99"}